Isomers of C16H12F2N4O, calculated (isolated molecules, 298.15 K, ±0.014 eV):

{"isomer": "O/N=C\\C#C[C@H]1CC[C@H]1C#Cc1ccc2[nH]nc(C(F)F)c2n1", "relative_enthalpy_ev": 0.000}
{"isomer": "O/N=C\\C#C[C@H]1CC[C@@H]1C#Cc1ccc2[nH]nc(C(F)F)c2n1", "relative_enthalpy_ev": 0.055}
{"isomer": "O/N=C/C#C[C@H]1CC[C@H]1C#Cc1ccc2[nH]nc(C(F)F)c2n1", "relative_enthalpy_ev": 0.061}
{"isomer": "O/N=C/C#C[C@H]1CC[C@@H]1C#Cc1ccc2[nH]nc(C(F)F)c2n1", "relative_enthalpy_ev": 0.080}